Bonds broken and formed (computed, gas phase, 298.15 K, bond dissociation enthalpies in kJ/mol, ±2 kJ/mol):

C#CCCC[N+](=O)[O-] + Cl -> C#CC(Cl)CC[N+](=O)[O-] + [H][H]: ΔH 78.5 kJ/mol
  broken: C-H in C#CCCC[N+](=O)[O-] 376.2, Cl-H in Cl 431.1
  formed: C-Cl in C#CC(Cl)CC[N+](=O)[O-] 293.4, H-H in [H][H] 435.4